Relaxed molecules, computed positions (Å). Atoms in no particular order

atom x y z
F1 5.028 0.608 0.796
H2 0.093 2.115 -0.042
O3 -2.994 0.410 -0.668
H4 2.849 -1.769 1.275
C5 0.916 -0.841 1.381
H6 -2.231 2.570 1.815
H7 -1.556 -0.451 2.188
H8 -4.610 -0.611 -2.404
C9 -3.029 -0.928 -1.026
F10 4.681 -1.205 -0.306
C11 -1.305 0.291 1.435
C12 -3.621 -1.062 -2.391
H13 -3.004 -0.527 -3.109
C14 -2.361 0.705 0.484
H15 -3.681 -2.111 -2.653
C16 0.697 1.267 0.251
C17 0.126 0.250 1.017
F18 4.497 0.707 -1.284
C19 -2.112 1.596 1.381
C20 2.026 1.200 -0.139
C21 2.247 -0.918 0.994
O22 -2.646 -1.804 -0.313
H23 0.478 -1.638 1.967
C24 4.249 0.051 -0.145
C25 2.801 0.105 0.232
H26 2.462 1.990 -0.734

SMILES: CC(=O)OC1=C[C@@H]1c1ccc(C(F)(F)F)cc1

atom x y z
H1 -1.864 -0.375 -1.213
C2 0.673 -0.489 -0.267
H3 1.587 3.286 -0.025
H4 -2.965 -1.367 -0.282
C5 2.180 1.303 0.050
C6 1.261 2.260 -0.080
O7 0.019 -2.544 -1.309
H8 0.266 0.029 -1.139
C9 -1.548 -0.325 0.924
H10 -2.053 -0.243 1.879
C11 -2.424 -0.419 -0.283
H12 3.224 1.525 0.213
H13 0.211 2.064 -0.219
H14 1.691 -2.459 -0.175
H15 0.318 -0.282 1.882
C16 0.813 -1.960 -0.618
C17 -0.213 -0.340 0.941
O18 1.993 -0.041 -0.003
H19 -3.168 0.377 -0.277

SMILES: C=CO[C@@H](C=O)/C=C\C

atom x y z
H1 0.525 2.862 -2.355
H2 2.525 -0.025 1.778
H3 0.672 2.547 0.095
H4 -0.913 0.694 1.806
H5 2.232 -1.012 -2.957
H6 1.329 1.264 1.990
O7 -2.837 0.391 0.313
C8 0.930 1.950 -1.942
H9 -2.655 -0.806 -1.439
C10 1.972 -0.415 -0.906
C11 1.553 0.342 1.455
O12 0.827 -1.920 1.780
H13 -1.492 -2.179 2.041
H14 -1.073 -0.381 -0.606
C15 0.534 -0.738 1.777
C16 1.893 -0.241 -2.281
N17 -0.726 -0.276 2.000
C18 1.017 1.762 -0.567
C19 1.535 0.585 -0.034
Cl20 1.261 1.160 -4.502
H21 -3.639 -1.520 0.743
C22 -2.140 -0.550 -0.523
C23 -2.708 -0.964 0.755
H24 -2.484 -0.975 2.872
C25 -1.867 -1.158 1.991
H26 2.358 -1.340 -0.501
C27 1.369 0.942 -2.787

SMILES: O=C(Cc1ccc(Cl)cc1)NC[C@@H]1CO1

atom x y z
C1 0.737 -1.507 1.092
C2 0.566 1.613 -1.646
C3 -0.526 2.393 0.413
O4 -0.423 1.567 -2.333
C5 -0.633 1.104 2.686
H6 -1.783 -1.165 -1.799
C7 1.113 -1.864 -0.195
N8 0.665 -1.857 -2.583
C9 -0.564 1.801 1.579
H10 1.601 2.213 0.131
O11 1.651 0.859 -1.865
C12 -1.080 -1.288 -0.985
C13 -1.448 -0.940 0.308
H14 0.848 3.527 -0.787
H15 -1.889 -0.607 2.981
H16 1.370 -2.572 -2.689
H17 1.409 0.181 -2.523
H18 -1.446 2.759 -0.026
H19 -0.221 -0.839 3.468
C20 0.718 2.503 -0.430
C21 0.217 -1.716 -1.251
C22 -0.855 -0.402 2.695
H23 1.460 -1.578 1.894
C24 -0.538 -1.011 1.360
H25 -2.446 -0.562 0.490
H26 -0.087 -2.018 -3.234
H27 2.124 -2.199 -0.391
H28 -0.536 1.601 3.644

SMILES: Nc1ccc(CC=C=CCC(=O)O)cc1